Distorted molecules: computed positions (Å) and forces (eV/Å, ±0.009); atoms in the order of the SMILES, hydrogens last

# COC/C(O)=C/Cc1ccccc1

Energy above the relaxed shape: 0.71 eV

atom x y z Fx Fy Fz
C1 2.64 1.70 0.94 0.54 1.67 -0.35
O2 3.30 0.55 1.38 0.57 0.96 1.18
C3 3.06 -0.54 0.59 -0.48 -1.15 -1.17
C4 1.66 -1.00 0.71 -1.76 -0.58 0.62
O5 1.17 -1.03 2.03 1.44 0.69 -0.43
C6 0.86 -1.38 -0.31 -0.16 0.50 2.42
C7 -0.57 -1.78 -0.13 -1.09 -2.02 -0.04
C8 -1.59 -0.73 -0.50 1.63 2.45 2.65
C9 -2.30 -0.71 -1.67 0.69 -2.84 -0.54
C10 -3.14 0.30 -2.00 -0.27 2.40 1.02
C11 -3.21 1.42 -1.16 -0.89 0.01 0.29
C12 -2.50 1.43 0.06 -0.13 1.56 -0.42
C13 -1.63 0.45 0.41 -1.93 -2.77 -4.20
H14 1.56 1.59 0.89 -0.22 -0.21 0.07
H15 3.00 2.00 -0.07 -0.20 -0.30 0.36
H16 2.90 2.54 1.61 -0.21 -0.74 -0.29
H17 3.25 -0.36 -0.47 0.25 0.16 -0.16
H18 3.71 -1.34 0.92 0.40 -0.19 0.22
H19 1.86 -0.55 2.56 -0.93 -0.63 -0.64
H20 1.25 -1.27 -1.27 0.61 0.08 -1.76
H21 -0.74 -2.15 0.93 0.24 0.59 -0.95
H22 -0.81 -2.68 -0.77 0.45 0.70 0.49
H23 -2.22 -1.62 -2.31 -0.09 0.82 0.40
H24 -3.70 0.28 -2.89 -0.64 -0.11 -1.05
H25 -3.93 2.25 -1.37 0.79 -0.79 0.04
H26 -2.57 2.34 0.68 -0.13 -0.34 -0.10
H27 -1.09 0.42 1.27 1.50 0.07 2.33

# N#CC[C@H](C=O)/C=C/CF

Energy above the relaxed shape: 2.80 eV

atom x y z Fx Fy Fz
N1 -1.79 -2.47 1.24 0.02 -0.01 -0.05
C2 -1.17 -1.56 1.58 -0.19 -0.04 0.25
C3 -0.33 -0.42 1.98 -1.39 -1.26 -0.12
C4 0.67 -0.08 0.87 -3.15 -2.15 0.63
C5 1.41 0.89 1.58 6.01 -3.04 -15.82
O6 1.59 1.48 2.45 -0.20 6.83 13.69
C7 -0.01 0.43 -0.37 0.17 0.39 0.11
C8 0.01 -0.22 -1.54 0.05 -0.05 0.17
C9 -0.70 0.25 -2.76 -0.04 0.00 0.05
F10 -1.32 1.46 -2.55 0.00 -0.01 0.01
H11 0.19 -0.66 2.90 -0.01 -0.07 0.00
H12 -0.97 0.43 2.18 -0.03 0.01 -0.03
H13 1.25 -0.96 0.61 0.32 0.39 0.26
H14 2.42 1.26 0.63 -1.66 -0.99 0.85
H15 -0.57 1.35 -0.29 0.03 0.00 -0.01
H16 0.54 -1.16 -1.64 0.05 0.00 -0.01
H17 0.01 0.38 -3.59 0.02 0.00 0.02
H18 -1.46 -0.48 -3.07 0.00 -0.01 0.00

# NC[C@H](O)[C@@H](O)c1ccc(N)cc1

Energy above the relaxed shape: 2.37 eV

atom x y z Fx Fy Fz
N1 -2.07 -0.81 2.44 -0.78 -0.14 1.81
C2 -1.62 0.48 1.83 4.17 -7.54 -2.24
C3 -2.03 0.52 0.43 -1.56 -1.00 -1.78
O4 -3.45 0.33 0.33 -0.08 -0.44 0.40
C5 -1.37 -0.47 -0.61 0.31 -2.23 3.28
O6 -2.02 -0.42 -1.81 -0.01 0.34 -1.45
C7 0.13 -0.27 -0.69 -1.58 2.64 -2.05
C8 0.61 0.78 -1.50 -4.62 0.97 -0.14
C9 1.89 1.13 -1.50 1.16 2.94 -3.25
C10 2.87 0.39 -0.96 -1.74 -4.40 3.39
N11 4.13 0.72 -0.97 7.54 -0.80 -1.40
C12 2.48 -0.74 -0.16 -3.33 2.52 -1.37
C13 1.06 -0.93 0.01 2.42 -4.90 1.47
H14 -1.55 -1.67 2.21 -0.11 1.15 0.05
H15 -2.14 -0.76 3.50 0.27 -0.02 -2.12
H16 -0.53 0.46 1.85 0.15 0.66 0.08
H17 -1.96 1.19 2.36 -2.62 5.26 3.66
H18 -1.89 1.50 0.06 0.47 1.38 -0.68
H19 -3.65 -0.34 1.01 0.13 0.30 -0.31
H20 -1.45 -1.54 -0.14 -0.27 1.46 -0.55
H21 -2.99 -0.36 -1.71 0.52 0.05 0.63
H22 -0.17 1.46 -2.04 1.54 -1.46 0.85
H23 2.22 1.95 -2.18 -0.35 -0.45 0.77
H24 4.50 1.19 -1.83 -0.82 -0.16 0.94
H25 4.87 -0.11 -0.83 -2.55 2.39 -0.07
H26 3.16 -1.37 0.31 1.17 -0.95 0.76
H27 0.75 -1.96 0.52 0.58 2.45 -0.68

# CC(=O)C/C=C/C=C\CC(=O)O

Energy above the relaxed shape: 0.49 eV

atom x y z Fx Fy Fz
C1 1.06 -4.07 -1.70 -1.35 -0.69 1.88
C2 1.01 -2.61 -1.94 -2.75 -0.61 0.91
O3 1.66 -2.07 -2.76 2.01 1.28 -1.80
C4 -0.11 -1.84 -1.20 3.27 -0.04 2.54
C5 0.07 -0.39 -1.28 -0.25 2.09 -0.52
C6 0.05 0.49 -0.24 0.24 -1.75 0.06
C7 0.15 1.91 -0.35 0.51 0.98 -2.37
C8 0.19 2.81 0.64 -0.19 -0.17 0.58
C9 0.11 2.42 2.10 -1.06 -0.03 -0.44
C10 -1.37 2.25 2.52 2.46 -0.70 -0.58
O11 -1.88 1.18 2.69 -0.76 -0.66 0.20
O12 -1.98 3.41 2.64 -1.30 1.04 0.24
H13 1.41 -4.25 -0.66 -0.06 0.03 -0.48
H14 1.69 -4.56 -2.38 0.87 -0.50 -0.87
H15 0.04 -4.53 -1.73 0.81 0.58 -0.05
H16 -0.05 -2.15 -0.13 -0.21 0.05 -0.54
H17 -1.02 -2.17 -1.54 -2.34 -0.81 -1.09
H18 0.18 0.05 -2.27 -0.09 -0.24 0.16
H19 0.02 0.05 0.74 -0.25 0.08 0.25
H20 0.26 2.31 -1.41 -0.30 -0.56 1.47
H21 0.21 3.85 0.36 0.10 0.10 0.20
H22 0.55 3.15 2.75 0.31 0.58 0.23
H23 0.60 1.48 2.27 0.05 -0.28 0.06
H24 -2.91 3.20 2.84 0.27 0.21 -0.04

# Cc1ccc(/C=N\CO)cc1

Energy above the relaxed shape: 3.79 eV

atom x y z Fx Fy Fz
C1 -0.88 -3.57 0.63 3.81 -0.61 1.96
C2 -0.27 -2.17 0.54 1.45 0.07 -2.15
C3 -1.09 -1.07 0.71 6.40 2.66 -0.02
C4 -0.48 0.35 0.73 1.85 -7.10 -3.33
C5 0.73 0.44 0.00 2.88 0.60 1.93
C6 1.53 1.78 -0.16 -7.77 2.03 -0.90
N7 0.86 2.95 -0.37 1.37 -3.31 0.25
C8 -0.63 3.02 -0.61 2.47 -3.27 -2.11
O9 -0.81 3.96 -1.53 1.46 5.28 -2.21
C10 1.59 -0.73 -0.19 -0.19 1.21 -0.62
C11 1.12 -2.01 0.04 -4.41 4.30 1.47
H12 0.08 -4.35 0.76 -2.84 1.79 -0.85
H13 -1.55 -3.78 -0.21 -0.01 -0.31 0.46
H14 -1.27 -3.53 1.66 -0.80 -0.74 -0.82
H15 -1.95 -1.22 1.18 -3.88 -0.34 1.48
H16 -1.23 0.98 0.76 -2.56 3.79 0.75
H17 2.54 1.85 -0.23 2.63 -0.19 0.19
H18 -1.18 2.11 -1.10 1.38 1.05 1.16
H19 -1.07 3.22 0.28 -1.47 0.73 3.10
H20 -0.12 4.79 -1.48 -2.37 -3.40 0.36
H21 2.63 -0.54 -0.65 -1.77 -0.50 0.80
H22 1.64 -2.78 -0.27 2.36 -3.73 -0.91

# N#CCCC(=O)/N=C/C1CCC1

Energy above the relaxed shape: 0.38 eV

atom x y z Fx Fy Fz
N1 4.51 -2.48 -2.78 2.11 0.38 -1.56
C2 3.59 -2.65 -2.14 -2.89 -0.46 2.31
C3 2.39 -2.83 -1.25 1.68 0.28 -0.27
C4 1.59 -1.55 -1.16 -1.49 -0.57 -1.96
C5 0.41 -1.75 -0.26 -1.07 1.01 0.01
O6 0.10 -2.78 0.29 0.37 -0.12 -0.09
N7 -0.42 -0.58 -0.19 0.88 -1.09 -1.56
C8 -0.76 -0.20 0.95 -0.58 0.98 1.33
C9 -1.63 0.99 1.17 0.18 -0.20 -0.13
C10 -0.91 2.27 1.66 -0.13 1.01 -1.57
C11 -1.94 3.09 0.74 0.07 -1.41 0.96
C12 -2.20 1.77 -0.06 -1.57 0.24 3.00
H13 1.83 -3.67 -1.64 -0.20 0.16 0.19
H14 2.74 -3.07 -0.24 -0.05 -0.22 -0.44
H15 1.19 -1.24 -2.19 0.36 -0.47 1.30
H16 2.12 -0.67 -0.85 0.79 0.49 0.45
H17 -0.39 -0.69 1.84 0.05 -0.19 0.24
H18 -2.40 0.71 1.90 -0.09 0.13 -0.23
H19 0.11 2.36 1.20 -0.63 -0.20 0.50
H20 -0.88 2.51 2.72 0.02 -0.12 -0.05
H21 -2.80 3.40 1.35 0.09 -0.13 -0.24
H22 -1.59 3.93 0.18 0.43 0.63 -0.28
H23 -3.24 1.55 -0.32 0.30 0.09 -0.07
H24 -1.57 1.67 -0.87 1.39 -0.22 -1.87

# O=C(O)c1cc(O)[nH]n1

Energy above the relaxed shape: 0.25 eV

atom x y z Fx Fy Fz
O1 -1.06 -0.91 -2.58 -2.04 -0.17 -1.41
C2 -0.04 -0.71 -2.05 2.58 0.04 2.85
O3 1.16 -1.01 -2.59 -0.14 0.21 -0.07
C4 0.06 -0.22 -0.60 0.89 -0.44 -2.38
C5 -1.00 0.12 0.23 -0.54 0.13 0.74
C6 -0.32 0.51 1.37 -0.99 0.62 1.30
O7 -0.73 1.01 2.57 -1.63 -0.25 -0.45
N8 1.00 0.39 1.16 0.40 0.73 1.78
N9 1.26 -0.04 -0.05 0.07 -0.84 -1.94
H10 1.85 -0.81 -1.93 -0.27 0.04 -0.09
H11 -2.07 0.04 0.04 0.60 0.13 0.13
H12 -1.73 1.03 2.58 1.87 -0.06 -0.03
H13 1.76 0.61 1.80 -0.79 -0.13 -0.42

# CO/C(CC(N)=O)=N\CS(C)(=O)=O

Energy above the relaxed shape: 0.25 eV

atom x y z Fx Fy Fz
C1 -1.37 -1.06 -2.38 -0.01 0.02 0.01
O2 -1.40 -0.39 -1.12 -0.06 0.00 -0.05
C3 -0.69 -0.87 -0.08 -0.15 0.33 0.16
C4 0.17 -2.08 -0.28 0.07 0.06 -0.01
C5 1.45 -1.83 -1.08 0.01 -0.06 -0.01
N6 1.91 -0.56 -1.07 0.07 -0.02 -0.05
O7 2.00 -2.74 -1.66 -0.02 0.04 0.01
N8 -0.68 -0.28 1.05 -0.39 0.30 0.70
C9 -1.40 0.99 1.22 2.38 -0.68 -5.46
S10 -0.12 2.27 1.10 -0.33 -0.14 0.51
C11 0.82 2.00 2.57 0.15 0.03 -0.05
O12 -0.78 3.54 1.20 0.03 0.11 -0.05
O13 0.75 2.00 -0.02 -0.22 -0.13 0.04
H14 -0.35 -1.14 -2.76 0.00 0.00 0.00
H15 -1.81 -2.05 -2.30 0.00 0.00 -0.01
H16 -1.96 -0.45 -3.04 0.00 0.00 0.00
H17 -0.36 -2.89 -0.79 -0.01 0.01 0.00
H18 0.46 -2.43 0.71 0.00 0.00 0.01
H19 1.45 0.21 -0.60 -0.02 0.02 0.02
H20 2.76 -0.38 -1.57 -0.04 -0.01 0.02
H21 -1.87 1.08 2.10 -1.65 0.21 3.19
H22 -2.04 1.23 0.33 0.24 -0.11 0.99
H23 0.19 2.21 3.43 -0.02 0.01 0.01
H24 1.16 0.97 2.57 -0.02 0.03 -0.01
H25 1.66 2.69 2.53 0.00 -0.01 0.03